Bond strengths of CCCNCCN, computed (isolated molecules, 298.15 K, ±0.4 kcal/mol)

bond: radicals formed | bond dissociation enthalpy (kcal/mol)
C-C: [CH3] (methyl radical) + [CH2]CNCCN | 89.2
C-C: [CH2]C (ethyl radical) + [CH2]NCCN | 80.2
C-N: [CH2]CC + [NH]CCN | 81.9
C-N: CCC[NH] + [CH2]CN | 83.2
C-C: [CH2]NCCC + [CH2]N | 75.3
C-N: [CH2]CNCCC + [NH2] (amino radical) | 86.3
C-H: [CH2]CCNCCN + [H] (hydrogen atom) | 100.9
C-H: C[CH]CNCCN + [H] (hydrogen atom) | 98.7
C-H: CC[CH]NCCN + [H] (hydrogen atom) | 91.9
N-H: CCC[N]CCN + [H] (hydrogen atom) | 93.4
C-H: CCCN[CH]CN + [H] (hydrogen atom) | 90.2
C-H: CCCNC[CH]N + [H] (hydrogen atom) | 93.0
N-H: CCCNCC[NH] + [H] (hydrogen atom) | 99.2